Heats of reaction (computed, isolated molecules, 298.15 K, machine-learned potential, ±0.6 kcal/mol)

reaction: ΔH (kcal/mol)
CCC1CCC=C1C(N)=O + hydrogen chloride (Cl) -> CCC1CCCC1(Cl)C(N)=O: -13.8